Calculated electron affinities of radicals (gas phase, 298.15 K, ±0.6 kcal/mol)

{"radical": "CC(=O)[C]1CCC(C(F)(F)F)CC1C(C)(C)C", "anion": "CC(=O)[C-]1CCC(C(F)(F)F)CC1C(C)(C)C", "electron_affinity_kcal_per_mol": 42.7}
{"radical": "[CH2]C(=O)C1CCC(C(F)(F)F)CC1C(C)(C)C", "anion": "[CH2-]C(=O)C1CCC(C(F)(F)F)CC1C(C)(C)C", "electron_affinity_kcal_per_mol": 52.5}